Computed conformers (gas phase, atoms numbered as in the SMILES, hydrogens last, machine-learned potential, ±0.4 kJ/mol)

C=C(C)CC(=O)/C=C(/O)C(F)F:

conformer: shape | relative energy (kJ/mol)
- 1: C1-C2-C4-C5 -116°; C2-C4-C5-O6 -109°; C4-C5-C7-C8 175°; C7-C8-O9-H21 172°; C7-C8-C10-F11 -154° | 0.0
- 2: C1-C2-C4-C5 118°; C2-C4-C5-O6 117°; C4-C5-C7-C8 174°; C7-C8-O9-H21 172°; C7-C8-C10-F11 93° | 0.5
- 3: C1-C2-C4-C5 112°; C2-C4-C5-O6 -3°; C4-C5-C7-C8 173°; C7-C8-O9-H21 172°; C7-C8-C10-F11 -153° | 2.4
- 4: C1-C2-C4-C5 -14°; C2-C4-C5-O6 106°; C4-C5-C7-C8 -175°; C7-C8-O9-H21 -172°; C7-C8-C10-F11 -91° | 4.6
- 5: C1-C2-C4-C5 -105°; C2-C4-C5-O6 95°; C4-C5-C7-C8 170°; C7-C8-O9-H21 172°; C7-C8-C10-F11 92° | 6.5

C=C(C)CC(=O)/C=C(\O)C(F)F:

- 1: C1-C2-C4-C5 117°; C2-C4-C5-O6 124°; C4-C5-C7-C8 -179°; C7-C8-O9-H21 -1°; C7-C8-C10-F11 111°; hydrogen bond O9-H···O6 1.67 Å | 0.0
- 2: C1-C2-C4-C5 116°; C2-C4-C5-O6 119°; C4-C5-C7-C8 -180°; C7-C8-O9-H21 1°; C7-C8-C10-F11 8°; hydrogen bond O9-H···O6 1.67 Å | 0.1
- 3: C1-C2-C4-C5 -112°; C2-C4-C5-O6 9°; C4-C5-C7-C8 -179°; C7-C8-O9-H21 -1°; C7-C8-C10-F11 -7°; hydrogen bond O9-H···O6 1.67 Å | 2.8
- 4: C1-C2-C4-C5 -12°; C2-C4-C5-O6 102°; C4-C5-C7-C8 180°; C7-C8-O9-H21 1°; C7-C8-C10-F11 -112°; hydrogen bond O9-H···O6 1.67 Å | 4.6

CC#C[C@@H](F)CCC(C)=O:

- 1: C3-C4-C6-C7 -179°; C4-C6-C7-C8 -70°; C6-C7-C8-C9 174° | 0.0
- 2: C3-C4-C6-C7 -59°; C4-C6-C7-C8 180°; C6-C7-C8-C9 176° | 1.2
- 3: C3-C4-C6-C7 58°; C4-C6-C7-C8 68°; C6-C7-C8-C9 -177° | 1.5
- 4: C3-C4-C6-C7 -53°; C4-C6-C7-C8 86°; C6-C7-C8-C9 -148° | 1.9
- 5: C3-C4-C6-C7 -179°; C4-C6-C7-C8 -178°; C6-C7-C8-C9 -175° | 3.3

NC(=O)[C@@]1(SC[C@@H](F)CO)[C@@H](Cc2nnns2)[C@@H]1C(F)F:

- 1: H22-N1-C2-O3 6°; N1-C2-C4-S5 12°; C2-C4-S5-C6 94°; C4-S5-C6-C7 -79°; S5-C6-C7-F8 68°; hydrogen bond O10-H···N15 2.04 Å | 0.0
- 2: H22-N1-C2-O3 180°; N1-C2-C4-S5 -7°; C2-C4-S5-C6 80°; C4-S5-C6-C7 -163°; S5-C6-C7-F8 -67°; hydrogen bond N1-H···O10 2.19 Å | 5.8
- 3: H22-N1-C2-O3 -1°; N1-C2-C4-S5 -9°; C2-C4-S5-C6 -69°; C4-S5-C6-C7 137°; S5-C6-C7-F8 -62° | 23.0
- 4: H22-N1-C2-O3 167°; N1-C2-C4-S5 93°; C2-C4-S5-C6 63°; C4-S5-C6-C7 54°; S5-C6-C7-F8 54° | 26.1

NC(=O)[C@@]1(SC[C@@H](F)CO)[C@H](Cc2nnns2)[C@@H]1C(F)F:

- 1: H22-N1-C2-O3 -7°; N1-C2-C4-S5 15°; C2-C4-S5-C6 66°; C4-S5-C6-C7 147°; S5-C6-C7-F8 57°; hydrogen bond O10-H···N15 2.22 Å | 0.0
- 2: H22-N1-C2-O3 -164°; N1-C2-C4-S5 18°; C2-C4-S5-C6 61°; C4-S5-C6-C7 60°; S5-C6-C7-F8 57° | 11.7
- 3: H22-N1-C2-O3 -175°; N1-C2-C4-S5 -89°; C2-C4-S5-C6 -68°; C4-S5-C6-C7 95°; S5-C6-C7-F8 68°; hydrogen bond N1-H···N14 2.18 Å | 12.0
- 4: H22-N1-C2-O3 -8°; N1-C2-C4-S5 -87°; C2-C4-S5-C6 -70°; C4-S5-C6-C7 152°; S5-C6-C7-F8 -62°; hydrogen bond N1-H···N14 2.20 Å | 12.2

NC(=O)[C@@]1(SC[C@H](F)CO)[C@H](Cc2nnns2)[C@H]1C(F)F:

- 1: H22-N1-C2-O3 -11°; N1-C2-C4-S5 24°; C2-C4-S5-C6 59°; C4-S5-C6-C7 63°; S5-C6-C7-F8 -170° | 0.0
- 2: H22-N1-C2-O3 -6°; N1-C2-C4-S5 -111°; C2-C4-S5-C6 51°; C4-S5-C6-C7 137°; S5-C6-C7-F8 -63°; hydrogen bond N1-H···N14 2.28 Å | 4.4
- 3: H22-N1-C2-O3 -170°; N1-C2-C4-S5 75°; C2-C4-S5-C6 61°; C4-S5-C6-C7 -94°; S5-C6-C7-F8 -67° | 9.6
- 4: H22-N1-C2-O3 -4°; N1-C2-C4-S5 -99°; C2-C4-S5-C6 57°; C4-S5-C6-C7 74°; S5-C6-C7-F8 -68° | 11.5
- 5: H22-N1-C2-O3 -175°; N1-C2-C4-S5 -94°; C2-C4-S5-C6 -97°; C4-S5-C6-C7 66°; S5-C6-C7-F8 -176° | 12.7